Bonds broken and formed, calculated (isolated molecules, 298.15 K, bond dissociation enthalpies in kJ/mol, machine-learned potential, ±2 kJ/mol)

FC(F)(F)c1cc(Br)n[nH]1 + methane (C) -> CC(F)(F)F + Brc1cc[nH]n1: ΔH -16 kJ/mol
  broken: C-C in FC(F)(F)c1cc(Br)n[nH]1 476, C-H in methane (C) 438
  formed: C-C in CC(F)(F)F 430, C-H in Brc1cc[nH]n1 500